Geometry, computed (gas phase, Å, at the energy minimum)

**C[C@@H]1CN(C(=O)N[C@@H]2NCC[C@@H]3CCNC[C@H]32)[C@H]2CC[C@@H]12, C16H28N4O**

49
C[C@@H]1CN(C(=O)N[C@@H]2NCC[C@@H]3CCNC[C@H]32)[C@H]2CC[C@@H]12
C 2.1110 -0.9009 3.3142
C 0.6580 -1.0517 3.7459
C -0.1392 -1.8929 2.7516
N -0.5022 -0.9292 1.7090
C -1.3148 -1.3907 0.7009
O -1.7150 -2.5436 0.6575
N -1.6763 -0.4519 -0.2540
C -0.7049 0.4320 -0.8734
N -1.2990 1.7526 -1.0088
C -0.3448 2.7424 -1.4947
C 0.1313 2.3419 -2.8816
C 0.7281 0.9422 -2.8504
C 1.2049 0.4567 -4.2133
C 1.7527 -0.9583 -4.1129
N 0.7240 -1.8334 -3.5665
C 0.3465 -1.4452 -2.2138
C -0.2689 -0.0533 -2.2517
C -0.6323 0.4203 2.2577
C -2.0235 0.7571 2.8454
C -1.5140 0.3407 4.2467
C -0.0672 0.2862 3.6957
H 2.1667 -0.4738 2.3116
H 2.6184 -1.8650 3.2961
H 2.6530 -0.2427 3.9930
H 0.6067 -1.4897 4.7443
H -1.0329 -2.3281 3.2057
H 0.4379 -2.7078 2.3188
H -2.3152 -0.8697 -0.9152
H 0.1851 0.4382 -0.2287
H -1.6872 2.0252 -0.1147
H -0.8391 3.7127 -1.5212
H 0.5306 2.8313 -0.8305
H 0.8714 3.0586 -3.2447
H -0.7177 2.3609 -3.5692
H 1.5997 0.9620 -2.1793
H 0.3672 0.4648 -4.9150
H 1.9734 1.1288 -4.6017
H 2.0386 -1.3284 -5.0969
H 2.6576 -0.9442 -3.4837
H 1.0433 -2.7917 -3.5709
H -0.3652 -2.1741 -1.8263
H 1.2112 -1.4287 -1.5276
H -1.1581 -0.0840 -2.8915
H -0.1879 1.1670 1.6031
H -2.8580 0.1984 2.4266
H -2.2430 1.8222 2.7822
H -1.6880 1.0526 5.0495
H -1.8768 -0.6361 4.5639
H 0.5535 1.1202 4.0184

Rotational constants (GHz): 0.539, 0.191, 0.173

**O=S(=O)(NC1CCCC1)[C@@H]1CNC[C@H]2NCCCN[C@@H]2SC1, C14H28N4O2S2**

50
O=S(=O)(NC1CCCC1)[C@@H]1CNC[C@H]2NCCCN[C@@H]2SC1
O -0.3866 -1.3692 -3.2129
S -1.2398 -0.9012 -2.1625
O -2.4918 -1.5390 -1.8872
N -1.5638 0.6843 -2.3952
C -0.8818 1.4411 -3.4434
C -0.9544 2.9458 -3.1871
C -0.6644 3.5899 -4.5573
C -0.7679 2.4441 -5.5948
C -1.4489 1.2967 -4.8517
C -0.2810 -0.9254 -0.6491
C 0.9853 -0.0692 -0.8121
N 1.8052 0.1173 0.3684
C 1.1476 0.6103 1.5764
C 1.0428 -0.4045 2.7269
N 0.7110 0.3162 3.9505
C 1.3519 -0.2146 5.1511
C 0.8364 -1.5580 5.6609
C 0.7006 -2.6224 4.5805
N -0.3405 -2.2493 3.6206
C 0.0944 -1.5814 2.4210
S 0.8880 -2.7395 1.2049
C -0.0709 -2.3995 -0.3030
H -2.5609 0.8414 -2.3324
H 0.1579 1.1126 -3.4490
H -1.9661 3.1911 -2.8564
H -0.2705 3.2647 -2.4026
H -1.3819 4.3801 -4.7698
H 0.3239 4.0447 -4.5793
H 0.2297 2.1307 -5.9040
H -1.3044 2.7416 -6.4930
H -2.5313 1.4526 -4.8117
H -1.2591 0.3146 -5.2785
H -0.9533 -0.4576 0.0714
H 1.6090 -0.5134 -1.5888
H 0.6733 0.9148 -1.1681
H 2.2961 -0.7394 0.5736
H 0.1503 0.9918 1.3342
H 1.7067 1.4531 1.9824
H 2.0467 -0.8169 2.8691
H -0.2929 0.3364 4.0792
H 1.2523 0.5294 5.9427
H 2.4191 -0.2895 4.9294
H 1.5058 -1.9153 6.4482
H -0.1505 -1.4224 6.1083
H 1.6644 -2.8098 4.0907
H 0.4023 -3.5612 5.0455
H -0.8856 -3.0581 3.3604
H -0.8019 -1.2116 1.9208
H 0.4884 -2.8866 -1.1029
H -1.0389 -2.8903 -0.2242

Rotational constants (GHz): 0.544, 0.112, 0.101

**CS[C@@H]1C[C@@H]2CC[C@]2(NN)C1, C8H16N2S**

27
CS[C@@H]1C[C@@H]2CC[C@]2(NN)C1
C 0.6253 -1.1660 3.5092
S -0.9394 -0.5666 2.8490
C -0.3416 0.2414 1.3539
C -1.4730 1.0203 0.6645
C -1.0217 1.1072 -0.7990
C -1.7226 0.2169 -1.8589
C -0.3512 -0.3683 -2.2724
C 0.2415 0.2271 -0.9662
N 1.4947 0.9532 -1.0120
N 2.5913 0.1883 -1.5128
C 0.1805 -0.6879 0.2564
H 1.3230 -0.3409 3.6406
H 0.4169 -1.6096 4.4797
H 1.0643 -1.9225 2.8629
H 0.4522 0.9357 1.6358
H -2.4084 0.4602 0.7412
H -1.6313 1.9910 1.1297
H -0.8768 2.1298 -1.1478
H -2.2853 0.7301 -2.6344
H -2.3672 -0.5265 -1.3922
H -0.2890 -1.4457 -2.4168
H 0.0536 0.1369 -3.1507
H 1.3957 1.7431 -1.6362
H 3.0019 -0.3079 -0.7345
H 2.2620 -0.5082 -2.1773
H 1.1454 -1.1380 0.4891
H -0.5406 -1.4934 0.0993

Rotational constants (GHz): 1.507, 0.648, 0.518